Pair of linked rings of single atoms of B and N, B12N12, computed

Start (Å):
N 3.06 0.00 -0.12
B 2.68 1.50 -0.07
N 1.40 2.64 0.05
B 0.05 3.02 -0.04
N -1.58 2.64 0.03
B -2.51 1.46 -0.07
N -2.96 0.03 -0.00
B -2.70 -1.51 0.09
N -1.57 -2.71 -0.04
B 0.10 -3.00 0.06
N 1.44 -2.55 -0.15
B 2.65 -1.53 -0.03
N 6.29 0.01 -0.11
B 5.83 0.04 1.52
N 4.62 0.09 2.58
B 3.24 0.02 3.04
N 1.54 0.05 2.65
B 0.53 0.00 1.49
N 0.18 -0.01 -0.11
B 0.50 0.02 -1.47
N 1.63 0.02 -2.83
B 3.19 -0.03 -3.07
N 4.55 0.06 -2.47
B 5.66 -0.06 -1.53

Relaxed: 2 B6N6
Energy released: 823 kcal/mol, ±2%

Relaxed positions (Å):
N (2.98, -0.91, -0.46); B (2.59, 0.39, -0.43); N (2.07, 1.63, -0.34); B (0.86, 2.01, 0.07); N (-0.39, 2.21, 0.51); B (-1.20, 1.22, 0.89); N (-1.88, 0.12, 1.23); B (-1.53, -1.16, 1.20); N (-0.99, -2.37, 1.11); B (0.22, -2.76, 0.69); N (1.46, -2.97, 0.26); B (2.29, -2.00, -0.12); N (5.04, 1.25, 0.03); B (4.37, 0.95, 1.13); N (3.55, 0.61, 2.14); B (2.31, 0.17, 1.97); N (1.09, -0.25, 1.61); B (0.56, -0.38, 0.38); N (0.17, -0.45, -0.91); B (0.85, -0.15, -2.02); N (1.67, 0.19, -3.01); B (2.92, 0.62, -2.82); N (4.13, 1.04, -2.46); B (4.67, 1.18, -1.25)

Heated to 2200 K, 1.5 ps at each temperature: B12N12

Spiral of single atoms of H, Na and O, Na15H5O8

Start (Å):
Na -1.99 -0.02 -0.04
Na -1.50 -1.85 -0.01
Na 0.26 -2.80 0.01
O 2.03 -2.42 0.03
H 3.34 -1.15 -0.02
Na 3.64 0.81 -0.02
Na 3.10 2.53 -0.01
O 1.83 3.94 0.01
Na -0.02 4.61 -0.05
Na -1.75 4.40 -0.15
Na -3.34 3.59 -0.03
O -4.72 2.22 0.00
O -5.38 0.40 -0.02
H -5.53 -1.55 -0.16
H -4.94 -3.36 -0.09
Na -3.65 -4.82 -0.04
Na -2.13 -5.91 -0.03
H -0.22 -6.42 -0.03
O 1.65 -6.52 -0.11
Na 3.47 -5.88 0.01
Na 4.98 -4.70 0.08
O 6.31 -3.23 -0.08
H 7.10 -1.51 -0.03
O 7.32 0.25 -0.01
Na 7.25 2.17 -0.01
Na 6.42 4.04 -0.09
Na 5.48 5.50 -0.01
O 4.23 7.05 0.02

Relaxed: Na9O4, Na6H3O4 and H2
Energy released: 51.7 eV, ±2%

Relaxed positions (Å):
Na -1.40 2.69 -0.00
Na -0.72 -0.78 0.01
Na 2.07 -2.89 0.56
O 3.81 -3.39 -0.77
H 3.49 -3.61 -1.65
Na 4.74 -1.36 -1.09
Na 2.96 1.49 0.68
O 2.84 3.47 -0.09
Na 1.31 3.91 -1.57
Na -1.95 5.86 -0.66
Na -4.43 3.43 -0.45
O -3.42 1.62 -0.05
O -2.23 0.68 -0.14
H -6.46 0.10 -0.03
H -6.65 -0.61 -0.05
Na -3.97 -0.48 0.02
Na -0.69 -4.30 0.34
H 1.23 -5.38 1.80
O 1.34 -4.96 0.95
Na 3.36 -5.57 0.18
Na 5.96 -3.87 0.08
O 5.49 -5.96 0.56
H 7.56 -1.74 -0.55
O 6.69 -1.74 -0.15
Na 6.44 0.15 0.97
Na 4.91 3.44 -0.38
Na 1.33 4.62 0.96
O -0.38 4.54 -0.35

Heated to 2200 K, 1.5 ps at each temperature: Na15H3O8 and H2

Spring of single atoms of C and F, C12F12

Start (Å):
C (1.79, 1.21, 0.22); F (0.56, 2.02, 0.60); C (-0.77, 1.96, 0.89); F (-1.79, 1.20, 1.21); C (-2.17, -0.09, 1.28); F (-1.54, -1.53, 1.60); C (-0.39, -2.03, 2.04); F (0.94, -1.95, 2.39); C (1.89, -0.99, 2.49); F (2.11, 0.37, 2.76); C (1.34, 1.47, 3.16); F (0.27, 2.05, 3.45); C (-1.13, 1.84, 3.70); F (-2.04, 0.84, 3.91); C (-2.15, -0.50, 4.34); F (-1.20, -1.59, 4.50); C (-0.00, -2.11, 4.85); F (1.26, -1.73, 5.10); C (1.97, -0.64, 5.52); F (2.06, 0.72, 5.71); C (1.29, 1.75, 6.03); F (-0.28, 2.03, 6.33); C (-1.45, 1.56, 6.54); F (-2.08, 0.34, 6.79)

Relaxed: C4F2, 3 C2F2 and 2 CF2
Energy released: 1689 kcal/mol, ±2%

Relaxed positions (Å):
C 2.06 3.36 3.07
F -0.11 5.11 1.85
C -0.67 4.03 2.23
F -4.15 0.55 1.87
C -3.82 -0.26 2.82
F -1.88 -4.00 2.55
C -0.90 -3.68 3.31
F 2.68 -2.89 2.45
C 3.62 -2.01 2.30
F 3.02 -0.94 1.87
C 1.82 1.11 4.09
F 0.73 0.87 3.36
C -1.25 3.05 2.58
F -1.86 1.99 2.97
C -3.52 -0.99 3.70
F -3.19 -1.80 4.64
C -0.01 -3.38 4.04
F 0.97 -3.07 4.82
C 2.23 0.19 4.99
F 3.67 2.51 4.49
C 2.51 2.36 3.86
F -0.58 2.25 5.74
C -1.58 1.51 6.12
F -1.31 0.33 5.65